Bond strengths of C=C(C)n1ccc([N+](=O)[O-])c1, computed (gas phase, 298.15 K, machine-learned potential, ±2 kJ/mol):

bond: radicals formed | bond dissociation enthalpy (kJ/mol)
C-C: C=[C]n1ccc([N+](=O)[O-])c1 + [CH3] | 427.8
C-N: C=[C]C + O=[N+]([O-])C1=C[N]C=C1 | 399.7
C-H: [CH]=C(C)n1ccc([N+](=O)[O-])c1 + [H] | 472.9
C-H: [CH2]C(=C)n1ccc([N+](=O)[O-])c1 + [H] | 373.4
C-H: C=C(C)n1[c]cc([N+](=O)[O-])c1 + [H] | 500.1
C-H: C=C(C)n1c[c]c([N+](=O)[O-])c1 + [H] | 510.6
C-H: C=C(C)n1[c]c([N+](=O)[O-])cc1 + [H] | 508.5
C-N: C=C(C)n1c[c]cc1 + O=[N+][O-] | 337.3